# Conformers, calculated (isolated molecules, atoms numbered as in the SMILES, hydrogens last, from a machine-learned potential, ±0.4 kJ/mol)

## CC[C@H]1CCCCN1

conformer: shape | relative energy (kJ/mol)
- 1: C1-C2-C3-C4 175°; C2 on C3 equatorial | 0.0
- 2: C1-C2-C3-C4 -60°; C2 on C3 equatorial | 3.5
- 3: C1-C2-C3-C4 172°; C2 on C3 equatorial | 3.6
- 4: C1-C2-C3-C4 -64°; C2 on C3 equatorial | 7.7
- 5: C1-C2-C3-C4 180° | 27.9

## CC(C)(C)[C@]1(CC[C@@H]2CCN2)CCCN1

- 1: C1-C2-C5-C6 53°; C2-C5-C6-C7 170°; C5-C6-C7-C8 -177°; C6-C7-C8-C9 170° | 0.0
- 2: C1-C2-C5-C6 53°; C2-C5-C6-C7 169°; C5-C6-C7-C8 168°; C6-C7-C8-C9 47° | 5.5
- 3: C1-C2-C5-C6 -170°; C2-C5-C6-C7 -172°; C5-C6-C7-C8 -178°; C6-C7-C8-C9 -77° | 5.6
- 4: C1-C2-C5-C6 70°; C2-C5-C6-C7 90°; C5-C6-C7-C8 -172°; C6-C7-C8-C9 170° | 9.8
- 5: C1-C2-C5-C6 -51°; C2-C5-C6-C7 -172°; C5-C6-C7-C8 -178°; C6-C7-C8-C9 -71° | 9.9